Calculated electron affinities of radicals (gas phase, 298.15 K, ±0.02 eV):

| radical | anion | electron affinity (eV) |
| --- | --- | --- |
| N#C[CH]OS(=O)(=O)O | N#C[CH-]OS(=O)(=O)O | 2.667 |
| Cc1ccc(COS([O])(=O)=O)cc1 | Cc1ccc(COS(=O)(=O)[O-])cc1 | 4.838 |
| COCCOS([O])(=O)=O | COCCOS(=O)(=O)[O-] | 4.884 |
| COC(=O)COS([O])(=O)=O | COC(=O)COS(=O)(=O)[O-] | 5.004 |
| N#CCCOS([O])(=O)=O | N#CCCOS(=O)(=O)[O-] | 5.266 |
| N#CCOS([O])(=O)=O | N#CCOS(=O)(=O)[O-] | 5.396 |